**Deprotonation enthalpies (computed, gas phase, 298.15 K, machine-learned potential, ±1.9 kJ/mol)**

SCC=Cc1ccccc1

ion formed: atom | deprotonation enthalpy (kJ/mol)
[S-]CC=Cc1ccccc1: S | 1458.3

OCCOCCCl

[O-]CCOCCCl: O | 1530.5

NCNC(=O)C(N)F

NC[N-]C(=O)C(N)F: N | 1461.4
NCNC(=O)[C-](N)F: C | 1570.3
[NH-]CNC(=O)C(N)F: N | 1596.2